## Bond strengths (calculated, isolated molecules, 298.15 K, from a machine-learned potential, ±0.5 kcal/mol)

### C=COC(C=C[Si](C)(C)C)OC(F)(F)F

bond: radicals formed | bond dissociation enthalpy (kcal/mol)
C-O: vinyl radical, [CH]=C + C[Si](C)(C)C=CC([O])OC(F)(F)F | 98.4
C-O: C=C[O] + C[Si](C)(C)C=C[CH]OC(F)(F)F | 52.1
C-C: C=CO[CH]OC(F)(F)F + [CH]=C[Si](C)(C)C | 98.7
C-Si: [CH]=CC(OC=C)OC(F)(F)F + C[Si](C)C | 103.5
C-Si: C=COC(C=C[Si](C)C)OC(F)(F)F + methyl radical, [CH3] | 91.4
C-O: C=CO[CH]C=C[Si](C)(C)C + [O]C(F)(F)F | 83.7
C-O: C=COC([O])C=C[Si](C)(C)C + F[C](F)F | 102.1
C-F: C=COC(C=C[Si](C)(C)C)O[C](F)F + fluorine atom, [F] | 128.1
C-H: [CH]=COC(C=C[Si](C)(C)C)OC(F)(F)F + hydrogen atom, [H] | 114.4
C-H: C=[C]OC(C=C[Si](C)(C)C)OC(F)(F)F + hydrogen atom, [H] | 110.0
C-H: C=CO[C](C=C[Si](C)(C)C)OC(F)(F)F + hydrogen atom, [H] | 86.0
C-H: C=COC([C]=C[Si](C)(C)C)OC(F)(F)F + hydrogen atom, [H] | 108.9
C-H: C=COC(C=[C][Si](C)(C)C)OC(F)(F)F + hydrogen atom, [H] | 102.6
C-H: [CH2][Si](C)(C)C=CC(OC=C)OC(F)(F)F + hydrogen atom, [H] | 101.4

### COC1CCCC(C2CC2)O1

C-O: methyl radical, [CH3] + [O]C1CCCC(C2CC2)O1 | 84.5
C-O: methoxy radical, C[O] + [CH]1CCCC(C2CC2)O1 | 91.1
C-C: COC1CCC[CH]O1 + [CH]1CC1 | 98.1
C-H: [CH2]OC1CCCC(C2CC2)O1 + hydrogen atom, [H] | 97.3
C-H: CO[C]1CCCC(C2CC2)O1 + hydrogen atom, [H] | 95.5
C-H: COC1[CH]CCC(C2CC2)O1 + hydrogen atom, [H] | 101.2
C-H: COC1C[CH]CC(C2CC2)O1 + hydrogen atom, [H] | 99.6
C-H: COC1CC[CH]C(C2CC2)O1 + hydrogen atom, [H] | 100.5
C-H: COC1CCC[C](C2CC2)O1 + hydrogen atom, [H] | 94.3
C-H: COC1CCCC([C]2CC2)O1 + hydrogen atom, [H] | 107.8
C-H: COC1CCCC(C2[CH]C2)O1 + hydrogen atom, [H] | 109.0

### N#CNNc1ccccc1

C-N: [C]#N + [NH]Nc1ccccc1 | 89.3
N-N: N#C[NH] + [NH]c1ccccc1 | 42.1
C-N: N#CN[NH] + phenyl radical, [c]1ccccc1 | 84.8
N-H: N#C[N]Nc1ccccc1 + hydrogen atom, [H] | 71.9
N-H: N#CN[N]c1ccccc1 + hydrogen atom, [H] | 78.4
C-H: N#CNNc1[c]cccc1 + hydrogen atom, [H] | 113.3
C-H: N#CNNc1c[c]ccc1 + hydrogen atom, [H] | 112.9
C-H: N#CNNc1cc[c]cc1 + hydrogen atom, [H] | 113.8

### O=C(O)C1CCN(S)C1

C-O: O=[C]C1CCN(S)C1 + hydroxyl radical, [OH] | 109.6
C-C: O=[C]O + SN1C[CH]CC1 | 90.1
N-S: O=C(O)C1CC[N]C1 + sulfanyl radical, [SH] | 59.7
O-H: [O]C(=O)C1CCN(S)C1 + hydrogen atom, [H] | 109.6
C-H: O=C(O)[C]1CCN(S)C1 + hydrogen atom, [H] | 90.1
C-H: O=C(O)C1[CH]CN(S)C1 + hydrogen atom, [H] | 99.3
C-H: O=C(O)C1C[CH]N(S)C1 + hydrogen atom, [H] | 92.7
S-H: O=C(O)C1CCN([S])C1 + hydrogen atom, [H] | 69.8
C-H: O=C(O)C1[CH]N(S)CC1 + hydrogen atom, [H] | 91.4